# Bond dissociation enthalpy by substituent (calculated, isolated molecules, 298.15 K, ±2 kJ/mol)

| substituent | molecule | product | bond dissociation enthalpy (kJ/mol) |
| --- | --- | --- | --- |
| trimethylsilyl | C[Si](C)(C)CC(CN)Oc1ccccc1 | C[Si](C)(C)C[CH]Oc1ccccc1 + [CH2]N | 330.0 |
| chloro | NCC(CCl)Oc1ccccc1 | [CH2]N + ClC[CH]Oc1ccccc1 | 330.1 |
| trifluoromethyl | NCC(CC(F)(F)F)Oc1ccccc1 | [CH2]N + FC(F)(F)C[CH]Oc1ccccc1 | 335.4 |
| propargyl | C#CCCC(CN)Oc1ccccc1 | C#CCC[CH]Oc1ccccc1 + [CH2]N | 336.7 |
| fluoromethyl | NCC(CCF)Oc1ccccc1 | [CH2]N + FCC[CH]Oc1ccccc1 | 338.1 |

| substituent | molecule | product | bond dissociation enthalpy (kJ/mol) |
| --- | --- | --- | --- |
| vinyl | C=CCC(=O)CC(=O)O | C=CC[C]=O + [CH2]C(=O)O | 326.9 |
| methyl | CCC(=O)CC(=O)O | CC[C]=O + [CH2]C(=O)O | 327.7 |
| aminomethyl | NCCC(=O)CC(=O)O | NCC[C]=O + [CH2]C(=O)O | 330.1 |
| acetoxy | CC(=O)OCC(=O)CC(=O)O | CC(=O)OC[C]=O + [CH2]C(=O)O | 333.0 |
| ethynyl | C#CCC(=O)CC(=O)O | C#CC[C]=O + [CH2]C(=O)O | 334.9 |

| substituent | molecule | product | bond dissociation enthalpy (kJ/mol) |
| --- | --- | --- | --- |
| methyl | CC(=O)c1ccc(C)[nH]1 | CC(=O)c1c[c]c(C)[nH]1 + [H] | 499.5 |
| methylthio | CSc1ccc(C(C)=O)[nH]1 | CSc1[c]cc(C(C)=O)[nH]1 + [H] | 501.5 |
| cyano | CC(=O)c1ccc(C#N)[nH]1 | CC(=O)c1c[c]c(C#N)[nH]1 + [H] | 504.7 |
| methylsulfonyl | CC(=O)c1ccc(S(C)(=O)=O)[nH]1 | CC(=O)c1c[c]c(S(C)(=O)=O)[nH]1 + [H] | 504.9 |
| acetoxy | CC(=O)Oc1ccc(C(C)=O)[nH]1 | CC(=O)Oc1[c]cc(C(C)=O)[nH]1 + [H] | 505.3 |